Conformers (calculated, gas phase, atoms numbered as in the SMILES, hydrogens last, machine-learned potential, ±0.4 kJ/mol)

**CN(C)[C@@H]1N[C@@H]1OC(F)(F)F**

{"conformer": "1", "shape": "C1-N2-C4-N5 -78°; N5-C6-O7-C8 92°; C6-O7-C8-F9 61°", "delta_e_kj_per_mol": 0.00}
{"conformer": "2", "shape": "C1-N2-C4-N5 -69°; N5-C6-O7-C8 -179°; C6-O7-C8-F9 177°", "delta_e_kj_per_mol": 2.46}
{"conformer": "3", "shape": "C1-N2-C4-N5 155°; N5-C6-O7-C8 164°; C6-O7-C8-F9 178°", "delta_e_kj_per_mol": 4.08}
{"conformer": "4", "shape": "C1-N2-C4-N5 156°; N5-C6-O7-C8 91°; C6-O7-C8-F9 62°", "delta_e_kj_per_mol": 4.62}

**CN(C)[C@@H]1N[C@H]1OC(F)(F)F**

{"conformer": "1", "shape": "C1-N2-C4-N5 155°; N5-C6-O7-C8 158°; C6-O7-C8-F9 179°", "delta_e_kj_per_mol": 0.00}
{"conformer": "2", "shape": "C1-N2-C4-N5 161°; N5-C6-O7-C8 162°; C6-O7-C8-F9 180°", "delta_e_kj_per_mol": 3.86}
{"conformer": "3", "shape": "C1-N2-C4-N5 -75°; N5-C6-O7-C8 164°; C6-O7-C8-F9 60°", "delta_e_kj_per_mol": 8.06}
{"conformer": "4", "shape": "C1-N2-C4-N5 165°; N5-C6-O7-C8 156°; C6-O7-C8-F9 -65°", "delta_e_kj_per_mol": 9.86}

**NCN1C=CCC1**

{"conformer": "1", "shape": "H8-N1-C2-N3 -65°; N1-C2-N3-C4 -64°", "delta_e_kj_per_mol": 0.00}
{"conformer": "2", "shape": "H8-N1-C2-N3 -50°; N1-C2-N3-C4 -67°", "delta_e_kj_per_mol": 2.38}
{"conformer": "3", "shape": "H8-N1-C2-N3 173°; N1-C2-N3-C4 168°", "delta_e_kj_per_mol": 2.42}
{"conformer": "4", "shape": "H8-N1-C2-N3 -73°; N1-C2-N3-C4 68°", "delta_e_kj_per_mol": 4.92}
{"conformer": "5", "shape": "H8-N1-C2-N3 -157°; N1-C2-N3-C4 62°", "delta_e_kj_per_mol": 9.18}

17
NCN1C=CCC1 conformer 1, 0.00 kJ/mol
N 1.594 0.474 -1.710
C 0.149 0.343 -1.749
N -0.543 -0.025 -0.523
C -0.272 -1.292 0.012
C -0.353 -1.328 1.347
C -0.757 0.043 1.833
C -0.430 0.905 0.607
H 1.884 1.232 -1.109
H 2.025 -0.371 -1.359
H -0.100 -0.413 -2.493
H -0.265 1.290 -2.090
H -0.088 -2.115 -0.663
H -0.291 -2.214 1.956
H -0.229 0.377 2.724
H -1.829 0.068 2.051
H -1.095 1.756 0.476
H 0.602 1.270 0.692

17
NCN1C=CCC1 conformer 2, 2.38 kJ/mol
N 1.372 -0.008 2.345
C 1.390 -0.148 0.911
N 0.196 0.341 0.227
C -1.003 -0.353 0.459
C -1.792 -0.417 -0.620
C -1.114 0.321 -1.748
C 0.329 0.374 -1.238
H 1.117 0.937 2.598
H 0.696 -0.629 2.766
H 1.567 -1.205 0.674
H 2.230 0.423 0.516
H -1.224 -0.711 1.453
H -2.793 -0.812 -0.642
H -1.530 1.327 -1.852
H -1.190 -0.172 -2.716
H 0.868 -0.523 -1.575
H 0.880 1.256 -1.558

17
NCN1C=CCC1 conformer 3, 2.42 kJ/mol
N 2.027 1.092 -1.020
C 1.066 1.219 0.060
N 0.390 -0.042 0.234
C -0.378 -0.196 1.398
C -1.470 -0.946 1.212
C -1.489 -1.409 -0.224
C -0.499 -0.434 -0.872
H 2.436 1.989 -1.240
H 2.773 0.468 -0.743
H 0.361 2.015 -0.220
H 1.506 1.485 1.027
H -0.019 0.235 2.320
H -2.143 -1.273 1.986
H -2.471 -1.369 -0.693
H -1.128 -2.438 -0.298
H 0.067 -0.854 -1.698
H -1.031 0.458 -1.230

17
NCN1C=CCC1 conformer 4, 4.92 kJ/mol
N -2.082 0.514 0.548
C -0.957 0.162 1.413
N 0.255 -0.094 0.675
C 0.847 1.001 0.028
C 1.466 0.671 -1.110
C 1.337 -0.820 -1.308
C 0.200 -1.165 -0.336
H -1.972 1.451 0.184
H -2.950 0.491 1.066
H -0.720 0.930 2.154
H -1.228 -0.747 1.950
H 0.812 1.970 0.507
H 2.071 1.331 -1.708
H 2.266 -1.322 -1.022
H 1.104 -1.113 -2.330
H 0.314 -2.138 0.138
H -0.764 -1.125 -0.850

**Cc1ccc(CC(=O)Cc2cccs2)cc1**

{"conformer": "1", "shape": "C4-C5-C6-C7 -59°; C5-C6-C7-O8 117°; C6-C7-C9-C10 -53°; C7-C9-C10-C11 112°", "delta_e_kj_per_mol": 0.00}
{"conformer": "2", "shape": "C4-C5-C6-C7 120°; C5-C6-C7-O8 117°; C6-C7-C9-C10 -53°; C7-C9-C10-C11 112°", "delta_e_kj_per_mol": 0.06}
{"conformer": "3", "shape": "C4-C5-C6-C7 110°; C5-C6-C7-O8 109°; C6-C7-C9-C10 -67°; C7-C9-C10-C11 -65°", "delta_e_kj_per_mol": 0.74}
{"conformer": "4", "shape": "C4-C5-C6-C7 110°; C5-C6-C7-O8 109°; C6-C7-C9-C10 -66°; C7-C9-C10-C11 -66°", "delta_e_kj_per_mol": 0.86}
{"conformer": "5", "shape": "C4-C5-C6-C7 65°; C5-C6-C7-O8 -113°; C6-C7-C9-C10 68°; C7-C9-C10-C11 62°", "delta_e_kj_per_mol": 0.90}

**CSc1cccc(CN[C@H]2[C@@H](OCC#N)CCCN[C@@H]2O)c1**

{"conformer": "1", "shape": "C1-S2-C3-C4 179°; C6-C7-C8-N9 102°; C7-C8-N9-C10 -64°; C8-N9-C10-C11 155°; C10-C11-O12-C13 -68°; hydrogen bond N9-H···O12 2.22 Å", "delta_e_kj_per_mol": 0.00}
{"conformer": "2", "shape": "C1-S2-C3-C4 168°; C6-C7-C8-N9 -145°; C7-C8-N9-C10 49°; C8-N9-C10-C11 69°; C10-C11-O12-C13 -71°", "delta_e_kj_per_mol": 3.43}
{"conformer": "3", "shape": "C1-S2-C3-C4 168°; C6-C7-C8-N9 50°; C7-C8-N9-C10 50°; C8-N9-C10-C11 69°; C10-C11-O12-C13 -88°", "delta_e_kj_per_mol": 8.41}
{"conformer": "4", "shape": "C1-S2-C3-C4 75°; C6-C7-C8-N9 -78°; C7-C8-N9-C10 -170°; C8-N9-C10-C11 166°; C10-C11-O12-C13 -155°", "delta_e_kj_per_mol": 15.59}
{"conformer": "5", "shape": "C1-S2-C3-C4 -59°; C6-C7-C8-N9 -76°; C7-C8-N9-C10 179°; C8-N9-C10-C11 69°; C10-C11-O12-C13 -169°; hydrogen bond O21-H···N9 2.21 Å", "delta_e_kj_per_mol": 16.85}

**CCCc1ccsn1**

{"conformer": "1", "shape": "C1-C2-C3-C4 62°; C2-C3-C4-C5 69°", "delta_e_kj_per_mol": 0.00}
{"conformer": "2", "shape": "C1-C2-C3-C4 -180°; C2-C3-C4-C5 88°", "delta_e_kj_per_mol": 0.49}
{"conformer": "3", "shape": "C1-C2-C3-C4 -64°; C2-C3-C4-C5 102°", "delta_e_kj_per_mol": 0.64}

17
CCCc1ccsn1 conformer 1, 0.00 kJ/mol
C -1.597 1.247 0.582
C -0.522 1.472 -0.472
C 0.850 0.957 -0.028
C 0.852 -0.521 0.211
C 0.715 -1.504 -0.809
C 0.717 -2.760 -0.272
S 0.882 -2.636 1.414
N 0.949 -0.991 1.442
H -2.555 1.649 0.258
H -1.324 1.732 1.520
H -1.726 0.185 0.788
H -0.809 0.980 -1.404
H -0.436 2.536 -0.695
H 1.149 1.450 0.896
H 1.595 1.195 -0.790
H 0.626 -1.283 -1.862
H 0.636 -3.708 -0.779

17
CCCc1ccsn1 conformer 2, 0.49 kJ/mol
C 0.797 -2.593 0.294
C 0.458 -1.244 -0.322
C 0.313 -0.152 0.738
C -0.021 1.174 0.132
C -1.339 1.634 -0.143
C -1.306 2.859 -0.749
S 0.314 3.336 -0.929
N 0.953 1.988 -0.238
H 0.908 -3.361 -0.470
H 0.016 -2.915 0.983
H 1.732 -2.538 0.853
H 1.236 -0.943 -1.025
H -0.470 -1.316 -0.894
H 1.247 -0.058 1.293
H -0.468 -0.434 1.448
H -2.239 1.092 0.102
H -2.131 3.471 -1.074

17
CCCc1ccsn1 conformer 3, 0.64 kJ/mol
C -1.788 -0.795 -0.524
C -0.913 -1.362 0.584
C -0.047 -0.296 1.261
C 0.953 0.300 0.316
C 0.839 1.568 -0.316
C 1.900 1.789 -1.151
S 2.930 0.442 -1.091
N 2.025 -0.402 -0.011
H -1.184 -0.345 -1.313
H -2.454 -0.024 -0.135
H -2.403 -1.571 -0.977
H -0.255 -2.135 0.184
H -1.539 -1.836 1.342
H 0.491 -0.740 2.097
H -0.683 0.498 1.657
H 0.024 2.257 -0.157
H 2.103 2.649 -1.767